## Computed bonds broken and formed (isolated molecules, 298.15 K, bond dissociation enthalpies in kcal/mol, machine-learned potential, ±0.5 kcal/mol)

O=Cc1ccnc(Br)c1 + N → Nc1ccnc(Br)c1 + C=O
Broken: C-C in O=Cc1ccnc(Br)c1 96.3, N-H in N 107.2
Formed: C-N in Nc1ccnc(Br)c1 106.9, C-H in C=O 88.1
ΔH = 203.5 - 195.0 = 8.5 kcal/mol

O=Cc1ccnc(CO)c1 + ClCl → O=CCl + OCc1cc(Cl)ccn1
Broken: C-C in O=Cc1ccnc(CO)c1 96.5, Cl-Cl in ClCl 57.8
Formed: C-Cl in O=CCl 82.9, C-Cl in OCc1cc(Cl)ccn1 96.1
ΔH = 154.3 - 179.0 = -24.7 kcal/mol

O=Cc1ccnc(Cl)c1 + S → O=Cc1cc(Cl)ncc1S + [H][H]
Broken: C-H in O=Cc1ccnc(Cl)c1 116.5, S-H in S 90.9
Formed: C-S in O=Cc1cc(Cl)ncc1S 91.3, H-H in [H][H] 104.1
ΔH = 207.4 - 195.4 = 12.0 kcal/mol